Computed conformers of C1CC[C@]23CCC[C@H]2NC[C@@H]3C1 (isolated molecules, atoms numbered as in the SMILES, hydrogens last, from a machine-learned potential, ±0.1 kcal/mol)

conformer	shape	relative energy (kcal/mol)
1	C5 on C4 equatorial; C8 on C4 axial; C10 on C11 equatorial	0.00
2	C5 on C4 axial; C8 on C4 equatorial; C10 on C11 axial	0.89
3	differs in other angles	2.07
4	differs in other angles	3.02
5	differs in other angles	4.48